Bond dissociation enthalpy by substituent, computed (isolated molecules, 298.15 K, ±2 kJ/mol)

substituent: molecule; product; bond dissociation enthalpy (kJ/mol)
- 4-aminophenyl: Nc1ccc(C(CO)CCCl)cc1; Nc1ccc([CH]CCCl)cc1 + [CH2]O; 316.8
- 4-pyridyl: OCC(CCCl)c1ccncc1; [CH2]O + ClCC[CH]c1ccncc1; 318.5
- methylthio: CSC(CO)CCCl; CS[CH]CCCl + [CH2]O; 339.2
- tert-butyl: CC(C)(C)C(CO)CCCl; CC(C)(C)[CH]CCCl + [CH2]O; 345.3
- hydroxymethyl: OCC(CO)CCCl; [CH2]O + OC[CH]CCCl; 362.3
- H: OCCCCCl; [CH2]O + [CH2]CCCl; 364.0
- aminomethyl: NCC(CO)CCCl; NC[CH]CCCl + [CH2]O; 365.5

- benzyl: O=C(OCCc1ccccc1)c1ccccc1; O=C(OCCc1ccccc1)c1cc[c]cc1 + [H]; 471.7
- phenyl: O=C(OCc1ccccc1)c1ccccc1; O=C(OCc1ccccc1)c1cc[c]cc1 + [H]; 471.7
- dimethylamino: CN(C)COC(=O)c1ccccc1; CN(C)COC(=O)c1cc[c]cc1 + [H]; 471.7
- isopropyl: CC(C)COC(=O)c1ccccc1; CC(C)COC(=O)c1cc[c]cc1 + [H]; 471.7
- cyclopropyl: O=C(OCC1CC1)c1ccccc1; O=C(OCC1CC1)c1cc[c]cc1 + [H]; 471.7
- vinyl: C=CCOC(=O)c1ccccc1; C=CCOC(=O)c1cc[c]cc1 + [H]; 471.8
- tert-butyl: CC(C)(C)COC(=O)c1ccccc1; CC(C)(C)COC(=O)c1cc[c]cc1 + [H]; 471.8
- methyl: CCOC(=O)c1ccccc1; CCOC(=O)c1cc[c]cc1 + [H]; 471.8
- acetyl: CC(=O)COC(=O)c1ccccc1; CC(=O)COC(=O)c1cc[c]cc1 + [H]; 471.8
- ethyl: CCCOC(=O)c1ccccc1; CCCOC(=O)c1cc[c]cc1 + [H]; 471.8
- methoxy: COCOC(=O)c1ccccc1; COCOC(=O)c1cc[c]cc1 + [H]; 471.9
- aminomethyl: NCCOC(=O)c1ccccc1; NCCOC(=O)c1cc[c]cc1 + [H]; 471.9
- methoxycarbonyl: COC(=O)COC(=O)c1ccccc1; COC(=O)COC(=O)c1cc[c]cc1 + [H]; 472.0
- amino: NCOC(=O)c1ccccc1; NCOC(=O)c1cc[c]cc1 + [H]; 472.0
- acetamido: CC(=O)NCOC(=O)c1ccccc1; CC(=O)NCOC(=O)c1cc[c]cc1 + [H]; 472.0
- methylthio: CSCOC(=O)c1ccccc1; CSCOC(=O)c1cc[c]cc1 + [H]; 472.0
- acetoxy: CC(=O)OCOC(=O)c1ccccc1; CC(=O)OCOC(=O)c1cc[c]cc1 + [H]; 472.0
- ethynyl: C#CCOC(=O)c1ccccc1; C#CCOC(=O)c1cc[c]cc1 + [H]; 472.0
- hydroxy: O=C(OCO)c1ccccc1; O=C(OCO)c1cc[c]cc1 + [H]; 472.0
- carboxy: O=C(O)COC(=O)c1ccccc1; O=C(O)COC(=O)c1cc[c]cc1 + [H]; 472.1
- mercapto: O=C(OCS)c1ccccc1; O=C(OCS)c1cc[c]cc1 + [H]; 472.1
- hydroxymethyl: O=C(OCCO)c1ccccc1; O=C(OCCO)c1cc[c]cc1 + [H]; 472.2
- chloro: O=C(OCCl)c1ccccc1; O=C(OCCl)c1cc[c]cc1 + [H]; 472.3
- fluoro: O=C(OCF)c1ccccc1; O=C(OCF)c1cc[c]cc1 + [H]; 472.3
- carbamoyl: NC(=O)COC(=O)c1ccccc1; NC(=O)COC(=O)c1cc[c]cc1 + [H]; 472.4
- bromo: O=C(OCBr)c1ccccc1; O=C(OCBr)c1cc[c]cc1 + [H]; 472.4
- formyl: O=CCOC(=O)c1ccccc1; O=CCOC(=O)c1cc[c]cc1 + [H]; 472.4
- trifluoromethyl: O=C(OCC(F)(F)F)c1ccccc1; O=C(OCC(F)(F)F)c1cc[c]cc1 + [H]; 472.5
- cyano: N#CCOC(=O)c1ccccc1; N#CCOC(=O)c1cc[c]cc1 + [H]; 472.6
- methylsulfonyl: CS(=O)(=O)COC(=O)c1ccccc1; CS(=O)(=O)COC(=O)c1cc[c]cc1 + [H]; 472.7
- nitro: O=C(OC[N+](=O)[O-])c1ccccc1; O=C(OC[N+](=O)[O-])c1cc[c]cc1 + [H]; 472.7

- trimethylsilyl: C[Si](C)(C)C(O)COP(=O)(O)O; C[Si](C)(C)C([O])COP(=O)(O)O + [H]; 395.3
- silyl: O=P(O)(O)OCC(O)[SiH3]; [O]C([SiH3])COP(=O)(O)O + [H]; 421.0
- dimethylphosphino: CP(C)C(O)COP(=O)(O)O; CP(C)C([O])COP(=O)(O)O + [H]; 436.8
- methylthio: CSC(O)COP(=O)(O)O; CSC([O])COP(=O)(O)O + [H]; 441.6
- acetoxy: CC(=O)OC(O)COP(=O)(O)O; CC(=O)OC([O])COP(=O)(O)O + [H]; 448.8
- 4-chlorophenyl: O=P(O)(O)OCC(O)c1ccc(Cl)cc1; [O]C(COP(=O)(O)O)c1ccc(Cl)cc1 + [H]; 449.7
- 4-methylphenyl: Cc1ccc(C(O)COP(=O)(O)O)cc1; Cc1ccc(C([O])COP(=O)(O)O)cc1 + [H]; 449.9
- tert-butyl: CC(C)(C)C(O)COP(=O)(O)O; CC(C)(C)C([O])COP(=O)(O)O + [H]; 450.7
- benzyl: O=P(O)(O)OCC(O)Cc1ccccc1; [O]C(COP(=O)(O)O)Cc1ccccc1 + [H]; 451.3
- amino: NC(O)COP(=O)(O)O; NC([O])COP(=O)(O)O + [H]; 451.8
- 4-fluorophenyl: O=P(O)(O)OCC(O)c1ccc(F)cc1; [O]C(COP(=O)(O)O)c1ccc(F)cc1 + [H]; 452.1
- carbamoyl: NC(=O)C(O)COP(=O)(O)O; NC(=O)C([O])COP(=O)(O)O + [H]; 452.3
- cyclobutyl: O=P(O)(O)OCC(O)C1CCC1; [O]C(COP(=O)(O)O)C1CCC1 + [H]; 452.9
- hydroxy: O=P(O)(O)OCC(O)O; [O]C(O)COP(=O)(O)O + [H]; 453.5
- methoxymethyl: COCC(O)COP(=O)(O)O; COCC([O])COP(=O)(O)O + [H]; 453.6
- 4-pyridyl: O=P(O)(O)OCC(O)c1ccncc1; [O]C(COP(=O)(O)O)c1ccncc1 + [H]; 454.7
- 4-cyanophenyl: N#Cc1ccc(C(O)COP(=O)(O)O)cc1; N#Cc1ccc(C([O])COP(=O)(O)O)cc1 + [H]; 454.8
- isopropyl: CC(C)C(O)COP(=O)(O)O; CC(C)C([O])COP(=O)(O)O + [H]; 454.8
- dimethylamino: CN(C)C(O)COP(=O)(O)O; CN(C)C([O])COP(=O)(O)O + [H]; 455.3
- H: O=P(O)(O)OCCO; [O]CCOP(=O)(O)O + [H]; 455.3
- bromo: O=P(O)(O)OCC(O)Br; [O]C(Br)COP(=O)(O)O + [H]; 455.5
- phenyl: O=P(O)(O)OCC(O)c1ccccc1; [O]C(COP(=O)(O)O)c1ccccc1 + [H]; 455.9
- methoxycarbonyl: COC(=O)C(O)COP(=O)(O)O; COC(=O)C([O])COP(=O)(O)O + [H]; 456.5
- ethyl: CCC(O)COP(=O)(O)O; CCC([O])COP(=O)(O)O + [H]; 456.9
- chloro: O=P(O)(O)OCC(O)Cl; [O]C(Cl)COP(=O)(O)O + [H]; 457.1
- 2-oxopropyl: CC(=O)CC(O)COP(=O)(O)O; CC(=O)CC([O])COP(=O)(O)O + [H]; 459.4
- propynyl: CC#CC(O)COP(=O)(O)O; CC#CC([O])COP(=O)(O)O + [H]; 459.5
- 2-hydroxyethyl: O=P(O)(O)OCC(O)CCO; [O]C(CCO)COP(=O)(O)O + [H]; 459.9
- phenoxy: O=P(O)(O)OCC(O)Oc1ccccc1; [O]C(COP(=O)(O)O)Oc1ccccc1 + [H]; 460.0
- trifluoromethoxy: O=P(O)(O)OCC(O)OC(F)(F)F; [O]C(COP(=O)(O)O)OC(F)(F)F + [H]; 460.6
- carboxymethyl: O=C(O)CC(O)COP(=O)(O)O; [O]C(COP(=O)(O)O)CC(=O)O + [H]; 460.8
- ethynyl: C#CC(O)COP(=O)(O)O; C#CC([O])COP(=O)(O)O + [H]; 460.9
- methoxy: COC(O)COP(=O)(O)O; COC([O])COP(=O)(O)O + [H]; 461.4
- 2-furyl: O=P(O)(O)OCC(O)c1ccco1; [O]C(COP(=O)(O)O)c1ccco1 + [H]; 462.2
- acetyl: CC(=O)C(O)COP(=O)(O)O; CC(=O)C([O])COP(=O)(O)O + [H]; 463.5
- trifluoromethyl: O=P(O)(O)OCC(O)C(F)(F)F; [O]C(COP(=O)(O)O)C(F)(F)F + [H]; 467.8
- formyl: O=CC(O)COP(=O)(O)O; [O]C(C=O)COP(=O)(O)O + [H]; 468.5
- cyano: N#CC(O)COP(=O)(O)O; N#CC([O])COP(=O)(O)O + [H]; 472.1
- nitro: O=[N+]([O-])C(O)COP(=O)(O)O; [O]C(COP(=O)(O)O)[N+](=O)[O-] + [H]; 474.1
- carboxy: O=C(O)C(O)COP(=O)(O)O; [O]C(COP(=O)(O)O)C(=O)O + [H]; 474.3